**Computed bond strengths (gas phase, 298.15 K, from a machine-learned potential, ±2 kJ/mol)**

**c1ncc(C2CC2)cn1**

bond: radicals formed | bond dissociation enthalpy (kJ/mol)
C-H: c1ncc([C]2CC2)cn1 + [H] | 411
C-H: [c]1ncncc1C1CC1 + [H] | 440
C-H: [CH]1CC1c1cncnc1 + [H] | 454
C-H: [c]1ncc(C2CC2)cn1 + [H] | 457
C-C: [c]1cncnc1 + [CH]1CC1 | 478

**Brc1nccc(-c2ccccc2)n1**

C-Br: [Br] + [c]1nccc(-c2ccccc2)n1 | 325
C-H: Brc1n[c]cc(-c2ccccc2)n1 + [H] | 451
C-H: Brc1nccc(-c2[c]cccc2)n1 + [H] | 466
C-H: Brc1nccc(-c2c[c]ccc2)n1 + [H] | 472
C-H: Brc1nccc(-c2cc[c]cc2)n1 + [H] | 473
C-H: Brc1nc[c]c(-c2ccccc2)n1 + [H] | 475
C-C: Brc1n[c]ccn1 + [c]1ccccc1 | 483

**Brc1nccc(Cc2ccccc2)n1**

C-Br: [Br] + [c]1nccc(Cc2ccccc2)n1 | 325
C-H: Brc1nccc([CH]c2ccccc2)n1 + [H] | 342
C-C: Brc1n[c]ccn1 + [CH2]c1ccccc1 | 371
C-C: [CH2]c1ccnc(Br)n1 + [c]1ccccc1 | 389
C-H: Brc1n[c]cc(Cc2ccccc2)n1 + [H] | 450
C-H: Brc1nccc(Cc2[c]cccc2)n1 + [H] | 471
C-H: Brc1nccc(Cc2c[c]ccc2)n1 + [H] | 471
C-H: Brc1nccc(Cc2cc[c]cc2)n1 + [H] | 473
C-H: Brc1nc[c]c(Cc2ccccc2)n1 + [H] | 481

**C#Cc1ccnc(-c2ccccc2)n1**

C-H: C#Cc1c[c]nc(-c2ccccc2)n1 + [H] | 446
C-H: C#Cc1ccnc(-c2c[c]ccc2)n1 + [H] | 471
C-H: C#Cc1ccnc(-c2cc[c]cc2)n1 + [H] | 472
C-H: C#Cc1ccnc(-c2[c]cccc2)n1 + [H] | 476
C-H: C#Cc1[c]cnc(-c2ccccc2)n1 + [H] | 484
C-C: C#Cc1ccn[c]n1 + [c]1ccccc1 | 493
C-C: [C]#C + [c]1ccnc(-c2ccccc2)n1 | 551
C-H: [C]#Cc1ccnc(-c2ccccc2)n1 + [H] | 559

**C#Cc1ccnc(C(=O)O)n1**

C-C: C#Cc1ccn[c]n1 + O=[C]O | 412
C-H: C#Cc1c[c]nc(C(=O)O)n1 + [H] | 451
C-O: C#Cc1ccnc([C]=O)n1 + [OH] | 459
O-H: C#Cc1ccnc(C([O])=O)n1 + [H] | 462
C-H: C#Cc1[c]cnc(C(=O)O)n1 + [H] | 485
C-C: [C]#C + O=C(O)c1n[c]ccn1 | 555
C-H: [C]#Cc1ccnc(C(=O)O)n1 + [H] | 562

**C#Cc1ccnc(C(C)=O)n1**

C-C: C#Cc1ccnc([C]=O)n1 + [CH3] | 362
C-C: C#Cc1ccn[c]n1 + C[C]=O | 380
C-H: C#Cc1ccnc(C([CH2])=O)n1 + [H] | 399
C-H: C#Cc1c[c]nc(C(C)=O)n1 + [H] | 447
C-H: C#Cc1[c]cnc(C(C)=O)n1 + [H] | 483
C-C: [C]#C + CC(=O)c1n[c]ccn1 | 551
C-H: [C]#Cc1ccnc(C(C)=O)n1 + [H] | 561